## Geometry (computed, isolated molecules, Å, at the energy minimum)

40
C12H16N6O5S
H 0.5127 0.1703 -3.3486
H 0.3937 2.2063 -1.0561
C -0.3376 -0.0795 -2.7152
C 0.6758 1.1080 0.7498
H 1.1293 -2.8045 -1.7700
H 0.6603 1.9572 2.7208
H 0.9845 0.6690 6.8232
S -3.6081 0.0147 -1.2166
C -2.9187 0.1986 -2.8503
H 3.1827 -0.5417 -1.2099
H -3.2537 -2.1440 -0.9549
N -0.2376 -0.5520 -1.5392
H 2.0803 -2.6122 -0.2786
C 1.8635 -0.2670 3.9189
C 1.0866 -0.1586 0.4145
O -3.1472 1.1593 -0.5123
C 1.2355 0.5952 4.9780
O -4.9851 -0.2764 -1.3890
C -1.6370 0.1740 -3.3249
C 0.0722 2.2341 -0.0178
N 1.5601 -0.8236 1.5272
H 2.9440 -0.1284 4.0188
H 2.3382 -0.8393 -2.7288
C 1.4306 0.0237 2.5208
O 1.3689 0.0448 6.1942
H 2.2287 0.7474 -1.9363
O -3.7434 0.4931 -3.8448
N 0.9082 1.2020 2.1020
H 0.3882 3.1903 0.3985
H 0.3269 -2.7023 -0.1877
N -2.8776 -1.2756 -0.6016
N -1.7293 0.4777 -4.6677
C 1.1595 -2.3371 -0.7857
H -1.0164 2.1907 -0.0040
C 2.2724 -0.3289 -1.7667
H -1.8550 -1.1847 -0.6608
N -2.9179 0.6651 -5.0084
O 0.7065 1.6661 4.8078
C 1.0834 -0.8186 -0.9424
H 1.6720 -1.3135 4.1436
SMILES: Cc1[nH]c(CC(=O)O)nc1C(C)(C)/N=C/c1nnoc1S(N)(=O)=O